**Reaction enthalpies from bond strengths (calculated, isolated molecules, 298.15 K, bond dissociation enthalpies in kJ/mol, ±2 kJ/mol)**

CCC(=O)NCC(C)=O + CCl -> CCC(=O)N(C)CC(C)=O + Cl
Broken: N-H in CCC(=O)NCC(C)=O 453.2, C-Cl in CCl 349.7
Formed: N-C in CCC(=O)N(C)CC(C)=O 371.5, H-Cl in Cl 431.1
ΔH = 802.9 - 802.6 = 0.3 kJ/mol